Conformers, computed (gas phase, atoms numbered as in the SMILES, hydrogens last, from a machine-learned potential, ±0.4 kJ/mol)

**C[Si](C)(C)/C=C/C(N)=O**

conformer: shape | relative energy (kJ/mol)
1: C1-Si2-C5-C6 0°; C5-C6-C7-N8 -19°; C6-C7-N8-H21 -172° | 0.00
2: C1-Si2-C5-C6 179°; C5-C6-C7-N8 -180°; C6-C7-N8-H21 179° | 1.24

**C[Si](C)(C)/C=C\C(N)=O**

1: C1-Si2-C5-C6 64°; C5-C6-C7-N8 -180°; C6-C7-N8-H21 179° | 0.00
2: C1-Si2-C5-C6 85°; C5-C6-C7-N8 -48°; C6-C7-N8-H21 -19° | 15.94

**C[Si](C)(C)/C=C/[C@@H]1CO1**

1: C1-Si2-C5-C6 -122°; C5-C6-C7-C8 67° | 0.00
2: C1-Si2-C5-C6 116°; C5-C6-C7-C8 -40° | 8.04

**C[Si](C)(C)/C=C\[C@@H]1CO1**

1: C1-Si2-C5-C6 175°; C5-C6-C7-C8 73° | 0.00
2: C1-Si2-C5-C6 59°; C5-C6-C7-C8 -148° | 0.85